**Molecules in contact (computed, isolated molecules, best geometry found, against the relaxed molecules far apart, from a machine-learned potential, ±0.4 kJ/mol)**

pair: binding energy (kJ/mol); closest contact
C/C=C/C(C)=O with c1ccsc1 (thiophene): 17.8; H···H 2.77 Å
FC(F)N1CC1 with CO (methanol): 26.1; N···H 1.98 Å